# Conformers of C=C[C@@H]1C[C@@]2(S(=O)(=O)COc3cc(F)n[nH]3)CCC[C@H]2CCN1, computed (gas phase, atoms numbered as in the SMILES, hydrogens last, ±0.4 kJ/mol)

{"conformer": "1", "shape": "C1-C2-C3-C4 -122°; C4-C5-S6-O7 41°; C5-S6-C9-O10 62°; S6-C9-O10-C11 94°; C9-O10-C11-C12 127°; hydrogen bond N16-H···O7 1.96 Å", "relative_energy_kj_per_mol": 0.0}
{"conformer": "2", "shape": "C1-C2-C3-C4 105°; C4-C5-S6-O7 42°; C5-S6-C9-O10 63°; S6-C9-O10-C11 95°; C9-O10-C11-C12 127°; hydrogen bond N16-H···O7 1.96 Å", "relative_energy_kj_per_mol": 2.0}
{"conformer": "3", "shape": "C1-C2-C3-C4 2°; C4-C5-S6-O7 171°; C5-S6-C9-O10 61°; S6-C9-O10-C11 95°; C9-O10-C11-C12 131°; hydrogen bond N16-H···O7 1.96 Å", "relative_energy_kj_per_mol": 18.4}
{"conformer": "4", "shape": "C1-C2-C3-C4 -120°; C4-C5-S6-O7 166°; C5-S6-C9-O10 44°; S6-C9-O10-C11 88°; C9-O10-C11-C12 -20°", "relative_energy_kj_per_mol": 20.3}
{"conformer": "5", "shape": "C1-C2-C3-C4 105°; C4-C5-S6-O7 163°; C5-S6-C9-O10 166°; S6-C9-O10-C11 95°; C9-O10-C11-C12 -23°", "relative_energy_kj_per_mol": 22.8}